Calculated heats of reaction (isolated molecules, 298.15 K, ±3 kJ/mol)

| reaction | ΔH (kJ/mol) | Gibbs energy of reaction (kJ/mol) | log10 K |
| --- | --- | --- | --- |
| CC(=O)OC=CC=CC(C)C + C=CC=C ⇌ CC(=O)OC=CC1CC=CCC1C(C)C | -143 | -77 | 13.6 |
| CC(=O)OC=CC=CC(C)C + BrBr ⇌ CC(=O)OC(Br)C(Br)C=CC(C)C | -100 | -50 | 8.8 |
| CC(=O)OC=CC=CC(C)C + Cl ⇌ CC(=O)OC=CC(Cl)CC(C)C | -45 | 2 | -0.4 |
| CC(=O)OC=CC=CC(C)C + ClCl ⇌ CC(=O)OC=CC=CC(C)(C)Cl + Cl | -135 | -130 | 22.8 |
| CC(=O)OC=CC=CC(C)C + C ⇌ CC + CC(C)C=CC=COC=O | 45 | 44 | -7.8 |
| CC(=O)OC=CC=CC(C)C + O ⇌ CC(=O)OC=CCC(O)C(C)C | -28 | 22 | -3.9 |
| CC(=O)OC=CC=CC(C)C + BrBr ⇌ CC(=O)OC=CC(Br)C(Br)C(C)C | -105 | -53 | 9.2 |
| CC(=O)OC=CC=CC(C)C + Cl ⇌ CC(=O)OC=CCC(Cl)C(C)C | -45 | 2 | -0.4 |
| C=CC=C(F)C(=O)c1ccco1 + Cl ⇌ C=CCC(F)(Cl)C(=O)c1ccco1 | -36 | 9 | -1.5 |
| C=CC=C(F)C(=O)c1ccco1 + [H][H] ⇌ CCC=C(F)C(=O)c1ccco1 | -111 | -76 | 13.3 |
| C=CC=C(F)C(=O)c1ccco1 + O ⇌ CC(O)C=C(F)C(=O)c1ccco1 | -32 | 18 | -3.2 |
| C=CC=C(F)C(=O)c1ccco1 + CN ⇌ C=CC=C(F)C(=NC)c1ccco1 + O | -3 | 2 | -0.4 |
| C=CC=C(F)C(=O)c1ccco1 + Cl ⇌ CC(Cl)C=C(F)C(=O)c1ccco1 | -48 | -4 | 0.7 |
| C=CC=C(F)C(=O)c1ccco1 + C ⇌ C=CC=CF + CC(=O)c1ccco1 | 14 | 3 | -0.5 |
| C=CC=C(F)C(=O)c1ccco1 + C=CC=C ⇌ C=CC1CC=CCC1(F)C(=O)c1ccco1 | -158 | -95 | 16.7 |
| C=CC=C(F)C(=O)c1ccco1 + ClCl ⇌ C=CC=C(F)C(=O)c1ccc(Cl)o1 + Cl | -110 | -107 | 18.8 |
| O=C(CF)CBr + N ⇌ NCC(=O)CF + Br | 5 | 6 | -1.0 |
| O=C(CF)CBr + ClCl ⇌ O=C(CBr)C(F)Cl + Cl | -112 | -109 | 19.2 |
| O=C(CF)CBr + C#N ⇌ N#CC(O)(CF)CBr | -53 | -4 | 0.7 |
| O=C(CF)CBr + O ⇌ OC(O)(CF)CBr | -39 | 11 | -1.9 |
| O=C(CF)CBr + CO ⇌ COC(O)(CF)CBr | -55 | 2 | -0.3 |
| O=C(CF)CBr + ClCl ⇌ O=C(CF)C(Cl)Br + Cl | -95 | -93 | 16.4 |
| O=C(CF)CBr + C ⇌ CCF + O=CCBr | 21 | 12 | -2.1 |
| O=C(CF)CBr + Cl ⇌ O=C(CF)CCl + Br | 12 | 12 | -2.1 |